# Geometry and vibrations (calculated, isolated molecules, Å, at the energy minimum)

## CC(=O)O[C@H]1CC[C@H](Oc2ccccc2)C1=O, C13H14O4

31
C13H14O4
C -2.3890 -0.2359 -4.0063
C -1.8217 0.1834 -2.6873
O -1.8571 -0.4582 -1.6664
O -1.2432 1.3965 -2.7691
C -0.6449 1.8675 -1.5629
C -1.6076 2.3357 -0.4761
C -0.7883 2.1618 0.8093
C -0.0883 0.8235 0.6103
O 1.0284 0.7079 1.4533
C 1.4528 -0.5502 1.7921
C 2.3399 -0.6101 2.8650
C 2.8210 -1.8372 3.2939
C 2.4188 -3.0118 2.6623
C 1.5415 -2.9393 1.5898
C 1.0566 -1.7126 1.1401
C 0.2594 0.8331 -0.8776
O 1.1443 0.2249 -1.4167
H -3.0976 0.5114 -4.3566
H -2.8755 -1.1982 -3.8999
H -1.5854 -0.2999 -4.7367
H -0.0002 2.6862 -1.8831
H -1.9396 3.3590 -0.6318
H -2.4801 1.6850 -0.4543
H -1.3966 2.1811 1.7091
H -0.0289 2.9413 0.8939
H -0.7977 0.0068 0.7765
H 2.6342 0.3110 3.3471
H 3.5079 -1.8766 4.1275
H 2.7909 -3.9681 2.9996
H 1.2336 -3.8416 1.0803
H 0.4122 -1.6763 0.2748

Frequencies (harmonic, cm-1): 31, 35, 45, 62, 86, 110, 134, 156, 202, 237, 270, 280, 298, 350, 365, 419, 476, 499, 515, 547, 591, 602, 615, 626, 683, 701, 734, 764, 782, 832, 836, 877, 902, 912, 939, 974, 978, 995, 1002, 1017, 1031, 1047, 1074, 1101, 1110, 1117, 1152, 1170, 1188, 1195, 1200, 1204, 1276, 1283, 1314, 1319, 1328, 1330, 1336, 1360, 1383, 1400, 1416, 1480, 1487, 1492, 1499, 1511, 1533, 1639, 1650, 1789, 1822, 3035, 3058, 3069, 3079, 3083, 3131, 3139, 3145, 3183, 3186, 3191, 3204, 3211, 3217
Zero-point energy: 6.797 eV
Entropy at 298.15 K (vibrations below 60 cm^-1 counted as 60): 523.8 J/(mol K)
Rotational constants (GHz): 1.022, 0.267, 0.231

## CC(=O)O[C@H]1CC[C@@H](Oc2ccccc2)C1=O, C13H14O4

31
C13H14O4
C 3.2576 3.5164 -1.1984
C 2.6911 2.9856 0.0817
O 2.8745 3.4420 1.1794
O 1.9283 1.8939 -0.1494
C 1.3664 1.2968 1.0081
C 0.0510 1.8925 1.4839
C -0.5869 0.7131 2.2284
C -0.3376 -0.4778 1.3175
O -1.3091 -0.4041 0.2806
C -1.5963 -1.5380 -0.4357
C -0.7976 -2.6752 -0.4632
C -1.2101 -3.7715 -1.2194
C -2.3912 -3.7359 -1.9458
C -3.1725 -2.5826 -1.9206
C -2.7808 -1.4867 -1.1689
C 1.0470 -0.1691 0.7163
O 1.7601 -0.9332 0.1215
H 2.4499 3.7470 -1.8893
H 3.8420 4.4051 -0.9910
H 3.8804 2.7540 -1.6616
H 2.0997 1.3204 1.8192
H -0.5557 2.1599 0.6188
H 0.1957 2.7724 2.1039
H -1.6478 0.8456 2.4233
H -0.0776 0.5487 3.1801
H -0.3720 -1.4478 1.8133
H 0.1500 -2.7004 0.0517
H -0.5861 -4.6537 -1.2427
H -2.6992 -4.5910 -2.5293
H -4.0943 -2.5385 -2.4831
H -3.3789 -0.5878 -1.1291

Frequencies (harmonic, cm-1): 15, 36, 47, 54, 72, 99, 114, 149, 174, 218, 248, 276, 334, 346, 396, 420, 461, 511, 522, 557, 576, 609, 620, 634, 666, 691, 703, 765, 812, 837, 857, 881, 907, 908, 941, 980, 991, 997, 1011, 1018, 1028, 1049, 1061, 1074, 1088, 1106, 1143, 1170, 1181, 1189, 1198, 1210, 1267, 1279, 1297, 1318, 1325, 1327, 1348, 1362, 1369, 1391, 1415, 1481, 1484, 1487, 1492, 1508, 1532, 1639, 1650, 1802, 1816, 3045, 3054, 3068, 3075, 3083, 3133, 3143, 3144, 3184, 3184, 3192, 3204, 3212, 3226
Zero-point energy: 6.787 eV
Entropy at 298.15 K (vibrations below 60 cm^-1 counted as 60): 530.1 J/(mol K)
Rotational constants (GHz): 1.092, 0.223, 0.213

## [SiH3]BC[SiH3], CH9BSi2

13
CH9BSi2
Si 0.6428 1.4582 1.4441
B -0.8101 0.5020 0.4293
C -0.6501 0.0725 -1.0348
Si 0.1213 -1.6551 -0.9592
H 0.1467 2.7900 1.8646
H 1.8619 1.6647 0.6293
H 1.0257 0.7203 2.6693
H -1.8061 0.1897 1.0114
H 0.0635 0.6545 -1.6210
H -1.5812 -0.0642 -1.5876
H 0.3387 -2.1317 -2.3369
H 1.4169 -1.6066 -0.2543
H -0.7701 -2.5944 -0.2542

Frequencies (harmonic, cm-1): 52, 76, 89, 191, 227, 450, 506, 566, 598, 641, 649, 802, 850, 903, 945, 952, 961, 968, 969, 973, 1008, 1082, 1183, 1443, 2219, 2226, 2228, 2254, 2261, 2264, 2593, 3042, 3109
Zero-point energy: 2.435 eV
Entropy at 298.15 K (vibrations below 60 cm^-1 counted as 60): 364.2 J/(mol K)
Rotational constants (GHz): 9.210, 1.783, 1.641

## Cl[C@H]1CSC[C@@H](OCc2ccc(Oc3ccncc3)o2)C1, C15H16ClNO3S

37
C15H16ClNO3S
Cl -2.4222 1.4430 -2.4477
C -0.7580 0.9986 -1.9225
C 0.1707 1.1239 -3.1127
S 1.8477 0.6149 -2.6732
C 2.0958 1.7444 -1.2887
C 1.0309 1.5451 -0.2287
O 1.4083 2.3770 0.8614
C 0.6130 2.2562 2.0356
C 0.4755 0.8672 2.5425
C 1.1313 0.1270 3.4707
C 0.5594 -1.1901 3.4422
C -0.4035 -1.1327 2.4949
O -1.2857 -2.0401 2.0342
C -1.1674 -2.3468 0.6925
C -2.3167 -2.7270 0.0202
C -2.2003 -3.0401 -1.3274
N -1.0528 -3.0008 -2.0119
C 0.0384 -2.6442 -1.3311
C 0.0427 -2.3058 0.0177
O -0.4931 0.0968 1.9426
C -0.3572 1.8924 -0.7610
H -0.8212 -0.0410 -1.6071
H -0.1490 0.4686 -3.9204
H 0.1768 2.1518 -3.4779
H 3.0776 1.5208 -0.8758
H 2.0937 2.7779 -1.6382
H 1.0502 0.4960 0.0815
H 1.1225 2.8554 2.7859
H -0.3802 2.6821 1.8738
H 1.9344 0.4730 4.0973
H 0.8249 -2.0498 4.0288
H -3.2674 -2.7575 0.5305
H -3.0788 -3.3278 -1.8892
H 0.9634 -2.6094 -1.8912
H 0.9582 -2.0178 0.5146
H -1.1023 1.7832 0.0251
H -0.3599 2.9357 -1.0874

Frequencies (harmonic, cm-1): 6, 29, 37, 44, 69, 80, 113, 128, 144, 184, 209, 229, 259, 285, 297, 326, 334, 346, 371, 394, 407, 450, 467, 490, 513, 523, 578, 630, 654, 678, 735, 737, 760, 769, 780, 797, 804, 845, 854, 855, 858, 860, 863, 918, 949, 972, 973, 981, 993, 1002, 1008, 1021, 1041, 1073, 1074, 1096, 1099, 1120, 1136, 1164, 1216, 1222, 1232, 1238, 1244, 1251, 1255, 1266, 1277, 1282, 1299, 1305, 1340, 1360, 1383, 1389, 1398, 1401, 1406, 1445, 1468, 1471, 1496, 1500, 1527, 1607, 1629, 1638, 1674, 3032, 3039, 3044, 3052, 3056, 3105, 3118, 3123, 3127, 3129, 3182, 3184, 3204, 3220, 3262, 3282
Zero-point energy: 7.922 eV
Entropy at 298.15 K (vibrations below 60 cm^-1 counted as 60): 584.8 J/(mol K)
Rotational constants (GHz): 0.298, 0.259, 0.184

## CC(C)(C)[C@H](O)C(=O)COC(F)(F)F, C8H13F3O3

27
C8H13F3O3
C 0.9525 0.0699 2.1569
C 1.1245 0.2270 0.6488
C 2.4980 0.8268 0.3492
C 1.0341 -1.1375 -0.0307
C 0.0703 1.2228 0.0864
O 0.2475 2.5046 0.6402
C -1.3600 0.7901 0.3679
O -1.9734 1.2849 1.2887
C -2.0670 -0.2552 -0.4675
O -1.4356 -0.3584 -1.7440
C -1.9027 -1.3449 -2.5241
F -1.7311 -2.5511 -1.9729
F -1.2474 -1.3100 -3.6669
F -3.2084 -1.2195 -2.7751
H 0.0015 -0.3998 2.4125
H 1.7513 -0.5574 2.5527
H 1.0023 1.0355 2.6579
H 2.6510 0.9222 -0.7270
H 2.5995 1.8113 0.7991
H 3.2779 0.1762 0.7453
H 1.8610 -1.7602 0.3110
H 0.1138 -1.6681 0.2124
H 1.1043 -1.0498 -1.1144
H 0.2120 1.2915 -0.9940
H -0.4419 2.6091 1.3079
H -3.1053 0.0508 -0.5777
H -2.0285 -1.2110 0.0573

Frequencies (harmonic, cm-1): 26, 35, 45, 96, 105, 138, 191, 200, 231, 247, 274, 290, 313, 346, 359, 389, 390, 411, 439, 443, 478, 524, 585, 612, 628, 656, 710, 778, 855, 908, 927, 954, 955, 965, 999, 1049, 1059, 1115, 1116, 1190, 1199, 1230, 1258, 1267, 1269, 1281, 1307, 1325, 1347, 1401, 1404, 1410, 1433, 1450, 1484, 1490, 1493, 1499, 1510, 1519, 1528, 1762, 3032, 3034, 3040, 3062, 3065, 3103, 3105, 3111, 3122, 3123, 3129, 3141, 3743
Zero-point energy: 5.809 eV
Entropy at 298.15 K (vibrations below 60 cm^-1 counted as 60): 508.2 J/(mol K)
Rotational constants (GHz): 1.131, 0.397, 0.351

## COC(=O)[C@@]1(OCc2ccncc2)CC[C@H](C(=O)O)CC1, C15H19NO5

40
C15H19NO5
C 2.4140 -0.1465 -1.7564
O 1.3166 0.3605 -0.9828
C 0.3336 -0.5252 -0.7674
O 0.3137 -1.6258 -1.2550
C -0.7183 0.0165 0.2151
O -0.2801 -0.2720 1.5486
C 0.9228 0.3190 2.0040
C 2.1494 -0.5146 1.7270
C 3.4093 0.0759 1.6878
C 4.5216 -0.7184 1.4460
N 4.4614 -2.0375 1.2380
C 3.2486 -2.5936 1.2835
C 2.0752 -1.8866 1.5258
C -0.9945 1.5033 0.0103
C -1.6825 1.7694 -1.3288
C -2.9668 0.9626 -1.4890
C -4.0542 1.4827 -0.5760
O -3.9934 2.4720 0.1077
O -5.1645 0.7155 -0.6262
C -2.6945 -0.5294 -1.2700
C -2.0060 -0.7803 0.0666
H 3.1076 0.6808 -1.8526
H 2.0648 -0.4773 -2.7307
H 2.8792 -0.9804 -1.2351
H 0.8008 0.4195 3.0835
H 1.0635 1.3195 1.5937
H 3.5266 1.1429 1.8284
H 5.5090 -0.2765 1.4063
H 3.2106 -3.6619 1.1129
H 1.1205 -2.3920 1.5340
H -1.6398 1.8285 0.8271
H -0.0737 2.0805 0.0552
H -1.8929 2.8338 -1.4188
H -1.0084 1.5008 -2.1463
H -3.3602 1.0951 -2.5007
H -5.8078 1.1383 -0.0433
H -2.0551 -0.8837 -2.0794
H -3.6224 -1.0951 -1.3211
H -2.6550 -0.4828 0.8939
H -1.7787 -1.8378 0.1842

Frequencies (harmonic, cm-1): 29, 37, 43, 58, 72, 74, 98, 116, 148, 169, 185, 202, 220, 235, 285, 297, 307, 351, 364, 373, 385, 405, 441, 466, 480, 503, 541, 558, 572, 583, 620, 664, 676, 735, 740, 773, 798, 803, 812, 833, 846, 883, 895, 940, 946, 959, 981, 991, 1006, 1008, 1025, 1037, 1058, 1067, 1088, 1105, 1107, 1130, 1144, 1150, 1176, 1184, 1200, 1212, 1227, 1238, 1243, 1266, 1270, 1285, 1316, 1318, 1340, 1348, 1353, 1363, 1375, 1380, 1401, 1407, 1422, 1445, 1475, 1483, 1488, 1490, 1493, 1503, 1506, 1509, 1530, 1611, 1648, 1789, 1807, 3036, 3044, 3046, 3048, 3062, 3065, 3068, 3094, 3106, 3118, 3120, 3125, 3147, 3166, 3175, 3179, 3184, 3210, 3770
Zero-point energy: 9.007 eV
Entropy at 298.15 K (vibrations below 60 cm^-1 counted as 60): 596.8 J/(mol K)
Rotational constants (GHz): 0.820, 0.170, 0.166